Geometry of CC(=O)CBCl, C3H6BClO (calculated, gas phase, Å, at the energy minimum)

12
CC(=O)CBCl
C -0.6839 -1.0802 1.0422
C -0.5176 -0.6299 -0.3836
O -0.5971 -1.3906 -1.3199
C -0.2216 0.8518 -0.5970
B 1.3319 1.0164 -0.6880
Cl 2.2724 1.2149 0.7713
H -0.7155 -2.1640 1.0882
H -1.6145 -0.6694 1.4356
H 0.1267 -0.6928 1.6592
H -0.6877 1.1437 -1.5354
H -0.6264 1.4296 0.2336
H 1.9333 0.9704 -1.7063

Rotational constants (GHz): 5.388, 1.564, 1.372